A distorted molecule: calculated positions (Å) and forces (meV/Å, ±9); atoms in the order of the SMILES, hydrogens last

**C#CCNC(=S)NS**

Energy above the relaxed shape: 226 meV

C1: at (-0.823, 2.697, 1.743); force (216, -1357, -2456)
C2: at (-0.690, 2.055, 0.692); force (-474, 2341, 4027)
C3: at (-0.470, 1.287, -0.479); force (-441, -1377, -1203)
N4: at (-0.088, -0.098, -0.116); force (-174, 1529, 491)
C5: at (0.198, -0.999, -1.038); force (389, -611, -722)
S6: at (0.211, -0.738, -2.698); force (-75, 9, 631)
N7: at (0.544, -2.243, -0.561); force (64, -568, 165)
S8: at (0.617, -2.724, 1.065); force (1428, 713, -86)
H9: at (-0.980, 3.307, 2.610); force (64, -233, -239)
H10: at (-1.400, 1.209, -1.070); force (365, 205, 82)
H11: at (0.273, 1.780, -1.109); force (108, -391, -27)
H12: at (-0.108, -0.332, 0.875); force (104, -92, -506)
H13: at (0.805, -2.922, -1.266); force (-118, 327, 164)
H14: at (1.940, -2.288, 1.370); force (-1455, -494, -320)